Isomers (calculated, isolated molecules, 298.15 K)

**C4H6O5 (±1.7 kJ/mol)**

isomer           ΔH relative to the lowest isomer listed (kJ/mol)
O=C(O)CC(=O)OCO  0
COOC(=O)CC(=O)O  272

**C7H13NO2 (±0.8 kJ/mol)**

isomer                   ΔH relative to the lowest isomer listed (kJ/mol)
C1CO[C@H]2CCN[C@H]2OC1   0
C1CO[C@@H]2CCN[C@H]2OC1  20

**C5H7F3OS (±0.8 kJ/mol)**

isomer                      ΔH relative to the lowest isomer listed (kJ/mol)
CS[C@@H]1C[C@H]1OC(F)(F)F   0
CS[C@@H]1C[C@@H]1OC(F)(F)F  9